Reaction enthalpies from bond strengths (calculated, isolated molecules, 298.15 K, bond dissociation enthalpies in kcal/mol, machine-learned potential, ±0.5 kcal/mol)

CCNc1cccc(Cl)c1 + hydrogen fluoride, F → CCNc1cccc(F)c1 + hydrogen chloride, Cl
Broken: C-Cl in CCNc1cccc(Cl)c1 97.1, F-H in hydrogen fluoride, F 136.3
Formed: C-F in CCNc1cccc(F)c1 126.8, Cl-H in hydrogen chloride, Cl 103.0
ΔH = 233.4 - 229.8 = 3.6 kcal/mol

CCNc1cccc(N)c1 + ammonia, N → CCNN + aniline, Nc1ccccc1
Broken: N-C in CCNc1cccc(N)c1 100.3, N-H in ammonia, N 107.2
Formed: N-N in CCNN 64.3, C-H in aniline, Nc1ccccc1 112.4
ΔH = 207.5 - 176.7 = 30.8 kcal/mol